Conformers (calculated, isolated molecules, atoms numbered as in the SMILES, hydrogens last, from a machine-learned potential, ±0.4 kJ/mol)

**O=CN(C[SiH3])CC1CCC1**

conformer	shape	ΔE (kJ/mol)
1	O1-C2-N3-C4 1°; C2-N3-C4-Si5 -79°; C2-N3-C6-C7 113°; N3-C6-C7-C8 -169°	0.0
2	O1-C2-N3-C4 0°; C2-N3-C4-Si5 -89°; C2-N3-C6-C7 -102°; N3-C6-C7-C8 69°	1.3
3	O1-C2-N3-C4 -4°; C2-N3-C4-Si5 -86°; C2-N3-C6-C7 -94°; N3-C6-C7-C8 61°	4.6
4	O1-C2-N3-C4 -179°; C2-N3-C4-Si5 -107°; C2-N3-C6-C7 -97°; N3-C6-C7-C8 173°	5.7

**O=CN(C[SiH3])CCC(=O)O**

conformer	shape	ΔE (kJ/mol)
1	O1-C2-N3-C4 176°; C2-N3-C4-Si5 -103°; C2-N3-C6-C7 -73°; N3-C6-C7-C8 -68°; C6-C7-C8-O9 -12°	0.0
2	O1-C2-N3-C4 3°; C2-N3-C4-Si5 -82°; C2-N3-C6-C7 110°; N3-C6-C7-C8 82°; C6-C7-C8-O9 12°	4.6
3	O1-C2-N3-C4 -1°; C2-N3-C4-Si5 -93°; C2-N3-C6-C7 -114°; N3-C6-C7-C8 53°; C6-C7-C8-O9 -125°	6.0
4	O1-C2-N3-C4 -1°; C2-N3-C4-Si5 -89°; C2-N3-C6-C7 -103°; N3-C6-C7-C8 -178°; C6-C7-C8-O9 2°	6.2
5	O1-C2-N3-C4 -3°; C2-N3-C4-Si5 81°; C2-N3-C6-C7 -118°; N3-C6-C7-C8 178°; C6-C7-C8-O9 -1°	6.5

**O=CN(C[SiH3])CS**

conformer	shape	ΔE (kJ/mol)
1	O1-C2-N3-C4 169°; C2-N3-C4-Si5 -108°; C2-N3-C6-S7 79°; N3-C6-S7-H16 -70°	0.0
2	O1-C2-N3-C4 3°; C2-N3-C4-Si5 -98°; C2-N3-C6-S7 -106°; N3-C6-S7-H16 67°	1.9
3	O1-C2-N3-C4 -4°; C2-N3-C4-Si5 108°; C2-N3-C6-S7 102°; N3-C6-S7-H16 84°	5.2
4	O1-C2-N3-C4 4°; C2-N3-C4-Si5 75°; C2-N3-C6-S7 -100°; N3-C6-S7-H16 -81°	5.6

**O=CN(Cc1ccc(Cl)cc1)Cc1cccs1**

conformer	shape	ΔE (kJ/mol)
1	O1-C2-N3-C4 178°; C2-N3-C4-C5 122°; N3-C4-C5-C6 -54°; C2-N3-C12-C13 121°; N3-C12-C13-C14 116°	0.0
2	O1-C2-N3-C4 -175°; C2-N3-C4-C5 -125°; N3-C4-C5-C6 -123°; C2-N3-C12-C13 -113°; N3-C12-C13-C14 -115°	0.2
3	O1-C2-N3-C4 169°; C2-N3-C4-C5 132°; N3-C4-C5-C6 -51°; C2-N3-C12-C13 96°; N3-C12-C13-C14 -74°	1.3
4	O1-C2-N3-C4 -169°; C2-N3-C4-C5 -131°; N3-C4-C5-C6 56°; C2-N3-C12-C13 -93°; N3-C12-C13-C14 74°	1.3
5	O1-C2-N3-C4 -1°; C2-N3-C4-C5 -101°; N3-C4-C5-C6 72°; C2-N3-C12-C13 -124°; N3-C12-C13-C14 53°	1.5

**O=CN(Cc1ccccc1)Cc1ccco1**

conformer	shape	ΔE (kJ/mol)
1	O1-C2-N3-C4 0°; C2-N3-C4-C5 -108°; N3-C4-C5-C6 -113°; C2-N3-C11-C12 -122°; N3-C11-C12-C13 -118°	0.0
2	O1-C2-N3-C4 0°; C2-N3-C4-C5 -113°; N3-C4-C5-C6 57°; C2-N3-C11-C12 -121°; N3-C11-C12-C13 -110°	0.1
3	O1-C2-N3-C4 179°; C2-N3-C4-C5 -117°; N3-C4-C5-C6 -125°; C2-N3-C11-C12 -128°; N3-C11-C12-C13 -118°	1.4
4	O1-C2-N3-C4 -174°; C2-N3-C4-C5 -125°; N3-C4-C5-C6 -118°; C2-N3-C11-C12 -94°; N3-C11-C12-C13 98°	2.2
5	O1-C2-N3-C4 172°; C2-N3-C4-C5 128°; N3-C4-C5-C6 115°; C2-N3-C11-C12 96°; N3-C11-C12-C13 -94°	2.2

**O=CN(Cc1ccccc1)Cc1ccncc1**

conformer	shape	ΔE (kJ/mol)
1	O1-C2-N3-C4 -179°; C2-N3-C4-C5 119°; N3-C4-C5-C6 -56°; C2-N3-C11-C12 -94°; N3-C11-C12-C13 -114°	0.0
2	O1-C2-N3-C4 -173°; C2-N3-C4-C5 -126°; N3-C4-C5-C6 54°; C2-N3-C11-C12 -103°; N3-C11-C12-C13 -115°	0.2
3	O1-C2-N3-C4 172°; C2-N3-C4-C5 130°; N3-C4-C5-C6 -52°; C2-N3-C11-C12 103°; N3-C11-C12-C13 110°	0.2
4	O1-C2-N3-C4 -3°; C2-N3-C4-C5 -108°; N3-C4-C5-C6 -109°; C2-N3-C11-C12 -125°; N3-C11-C12-C13 -141°	1.1
5	O1-C2-N3-C4 -2°; C2-N3-C4-C5 -111°; N3-C4-C5-C6 -114°; C2-N3-C11-C12 -123°; N3-C11-C12-C13 45°	1.1